## Enthalpies of isomers of C5H14N2O2, calculated (isolated molecules, 298.15 K, ±0.8 kJ/mol)

isomer: enthalpy above the lowest of these (kJ/mol)
- CN(C)C[C@@H](O)[C@H](N)O: 1
- CN(C)C[C@@H](O)[C@@H](N)O: 0